Computed forces (±0.009 eV/Å), one bond to hydrogen stretched or pressed. Atoms in the order of the SMILES, hydrogens last

| molecule | bond | relaxed length (Å) | length (Å) | force on H, away from its neighbour (eV/Å) | energy above the relaxed shape (eV) |
| --- | --- | --- | --- | --- | --- |
| NC[C@@H]1CC[C@@H]1[SiH3] | Si7–H19 | 1.48 | 1.30 | 4.81 | 0.37 |
| CC(=O)[C@H]1CC[C@@H](Br)CC1 | C9–H21 | 1.09 | 1.31 | -3.92 | 0.52 |